Computed positions (Å), a relaxed molecule. Atoms in the order of the SMILES, hydrogens last

CC#C[C@H]1CCC=C[C@@H]1C(C)(C)C:

Double bond: C7=C8
Triple bond: C2#C3

Angles: C1–C2–C3 180°, C2–C3–C4 178°, C3–C4–C5 110°, C3–C4–C9 110°, C5–C4–C9 113°, C4–C5–C6 111°, C5–C6–C7 111°, C6–C7–C8 124°, C7–C8–C9 125°, C4–C9–C8 111°, C4–C9–C10 114°, C8–C9–C10 114°, C9–C10–C11 109°, C9–C10–C12 109°, C9–C10–C13 113°, C11–C10–C12 108°, C11–C10–C13 109°, C12–C10–C13 108°

atom	x (Å)	y (Å)	z (Å)
C1	0.855	-3.838	2.415
C2	0.491	-2.514	1.913
C3	0.183	-1.424	1.496
C4	-0.153	-0.093	0.978
C5	0.773	0.959	1.609
C6	2.221	0.731	1.212
C7	2.341	0.526	-0.266
C8	1.314	0.186	-1.049
C9	-0.085	-0.094	-0.572
C10	-1.171	0.780	-1.265
C11	-2.553	0.186	-0.987
C12	-0.952	0.752	-2.780
C13	-1.143	2.234	-0.800
H14	0.534	-3.962	3.448
H15	0.387	-4.619	1.818
H16	1.933	-3.981	2.375
H17	-1.176	0.128	1.284
H18	0.662	0.924	2.693
H19	0.463	1.948	1.277
H20	2.617	-0.146	1.732
H21	2.834	1.579	1.524
H22	3.321	0.644	-0.714
H23	1.502	0.041	-2.105
H24	-0.314	-1.117	-0.891
H25	-3.319	0.767	-1.503
H26	-2.800	0.188	0.073
H27	-2.612	-0.843	-1.346
H28	-1.802	1.214	-3.285
H29	-0.862	-0.274	-3.146
H30	-0.056	1.298	-3.069
H31	-1.855	2.820	-1.382
H32	-0.154	2.672	-0.934
H33	-1.423	2.327	0.249